**Electron affinities of radicals (computed, isolated molecules, 298.15 K, machine-learned potential, ±0.03 eV)**

radical,anion,electron affinity (eV)
[CH2]C(=O)Oc1ccncc1Cc1ccccc1,[CH2-]C(=O)Oc1ccncc1Cc1ccccc1,2.528
CC#CC([O])(O)Cc1ccc(F)cc1,CC#CC([O-])(O)Cc1ccc(F)cc1,3.048